**Reaction thermochemistry, calculated (gas phase, 298.15 K, machine-learned potential, ±2 kJ/mol)**

reaction: type, reaction enthalpy (kJ/mol), Gibbs energy of reaction (kJ/mol)
C#CCC(O)CCO + hydrogen ([H][H]) ⇌ C=CCC(O)CCO: hydrogenation of the C#C bond to C=C, -159, -122
C#CCC(O)CCO ⇌ C#CC=CCCO + water (O): loss of water, 45, -5
C#CCC(O)CF ⇌ C#CCC=CF + water (O): loss of water, 52, 5
C#CCC(O)CF + methane (C) ⇌ (2-hydroxyethyl)acetylene (C#CCCO) + CCF: exchange of groups with methane, 23, 14
C#CCC(O)CN=[N+]=[N-] ⇌ C#CC=CCN=[N+]=[N-] + water (O): loss of water, 43, -5
C#CCC(O)CN=[N+]=[N-] + hydrogen ([H][H]) ⇌ C#CCC(O)CN + nitrogen (N#N): reduction of the azide with hydrogen, -326, -333
C#CCC(O)CN[N+](=O)[O-] ⇌ C#CC=CCN[N+](=O)[O-] + water (O): loss of water, 48, 1
C#CCC(O)CN[N+](=O)[O-] ⇌ C#CCC=CN[N+](=O)[O-] + water (O): loss of water, 55, 6
C#CCC(O)CON=O + hydrogen ([H][H]) ⇌ C=CCC(O)CON=O: hydrogenation of the C#C bond to C=C, -167, -130
C#CCC(O)CON=O ⇌ C#CCC(=O)CON=O + hydrogen ([H][H]): loss of hydrogen from the alcohol, 81, 44
C#CCC(O)COS(C)(=O)=O + methane (C) ⇌ acetylene (C#C) + CCC(O)COS(C)(=O)=O: exchange of groups with methane, 29, 29
C#CCC(O)COS(C)(=O)=O + ammonia (N) ⇌ C#CCC(O)CN + CS(=O)(=O)O: exchange of methylsulfonyloxy for amino, 2, -6
C#CCC(O)Cc1ccccc1 + hydrogen ([H][H]) ⇌ C=CCC(O)Cc1ccccc1: hydrogenation of the C#C bond to C=C, -167, -130
C#CCC(O)Cc1ccccc1 + chlorine (ClCl) ⇌ C#CCC(O)Cc1ccc(Cl)cc1 + hydrogen chloride (Cl): chlorination of the aromatic ring, -122, -121
C=CCC(O)CBr ⇌ C=CC=CCBr + water (O): loss of water, 32, -15
C=CCC(O)CBr ⇌ C=CCC=CBr + water (O): loss of water, 57, 10